**Computed proton affinities (gas phase, 298.15 K, machine-learned potential, ±0.5 kcal/mol)**

**COc1ccnc(Br)c1**

ion formed: atom; proton affinity (kcal/mol)
- COc1cc[nH+]c(Br)c1: N; 223.8
- C[OH+]c1ccnc(Br)c1: O; 173.9

**Cc1cccc(NC(=O)Cc2ccccc2)c1**

- Cc1cccc(NC(=[OH+])Cc2ccccc2)c1: O; 217.8

**CC(=O)ON=CC1CC1**

- CC(=O)O[NH+]=CC1CC1: N; 216.7
- CC(=[OH+])ON=CC1CC1: O; 210.8
- CC(=O)[OH+]N=CC1CC1: O; 184.0

**CC(=O)ON=CCC#N**

- CC(=O)O[NH+]=CCC#N: N; 201.2
- CC(=O)ON=CCC#[NH+]: N; 189.7